**Isomers (calculated, isolated molecules, 298.15 K, ±0.9 kJ/mol)**

C9H17P:

isomer	enthalpy above the lowest of these (kJ/mol)
C[C@H]1CCC=C[C@@H]1P(C)C	0.0
C[C@H]1CCC=C[C@H]1P(C)C	4.2

C10H9BO2:

isomer	enthalpy above the lowest of these (kJ/mol)
C#Cc1cccc(/C=C/B(O)O)c1	0.0
C#Cc1cccc(/C=C\B(O)O)c1	10.1